# Calculated conformers (isolated molecules, atoms numbered as in the SMILES, hydrogens last, ±0.1 kcal/mol)

## C[S@](=O)[C@@H]1CC[C@@H](O)CC1

conformer,shape,ΔE (kcal/mol)
1,C1-S2-C4-C5 -73°; C6-C7-O8-H20 178°; S2 on C4 equatorial; O8 on C7 equatorial,0.00
2,C1-S2-C4-C5 -72°; C6-C7-O8-H20 65°; S2 on C4 equatorial; O8 on C7 equatorial,0.42
3,C1-S2-C4-C5 61°; C6-C7-O8-H20 -56°; S2 on C4 equatorial; O8 on C7 equatorial,0.85
4,C1-S2-C4-C5 -163°; C6-C7-O8-H20 -179°; S2 on C4 axial; O8 on C7 axial,1.54
5,C1-S2-C4-C5 -78°; C6-C7-O8-H20 70°; S2 on C4 axial; O8 on C7 axial,2.06

## C[S@](=O)[C@@H]1CC[C@H]([S@](C)=O)CC1

conformer,shape,ΔE (kcal/mol)
1,C1-S2-C4-C5 -72°; C6-C7-S8-C9 159°; S2 on C4 equatorial; S8 on C7 axial,0.00
2,C1-S2-C4-C5 -171°; C6-C7-S8-C9 162°; S2 on C4 equatorial; S8 on C7 axial,0.93
3,C1-S2-C4-C5 -67°; C6-C7-S8-C9 171°,2.46
4,C1-S2-C4-C5 -175°; C6-C7-S8-C9 -73°,3.03
5,C1-S2-C4-C5 -166°; C6-C7-S8-C9 78°; S2 on C4 equatorial; S8 on C7 axial,3.14

## C[S@](=O)[C@@H]1CC[C@@H]([S@](C)=O)CC1

conformer,shape,ΔE (kcal/mol)
1,C1-S2-C4-C5 -175°; C6-C7-S8-C9 -175°; S2 on C4 equatorial; S8 on C7 equatorial,0.00
2,C1-S2-C4-C5 -177°; C6-C7-S8-C9 -73°; S2 on C4 equatorial; S8 on C7 equatorial,0.21
3,C1-S2-C4-C5 62°; C6-C7-S8-C9 -71°; S2 on C4 equatorial; S8 on C7 equatorial,0.86
4,C1-S2-C4-C5 63°; C6-C7-S8-C9 -173°; S2 on C4 equatorial; S8 on C7 equatorial,1.25
5,C1-S2-C4-C5 61°; C6-C7-S8-C9 61°; S2 on C4 equatorial; S8 on C7 equatorial,1.84

## C[S@@](=O)[C@@H]1CC[C@H]([S@](C)=O)CC1

conformer,shape,ΔE (kcal/mol)
1,C1-S2-C4-C5 -160°; C6-C7-S8-C9 167°; S2 on C4 axial; S8 on C7 equatorial,0.00
2,C1-S2-C4-C5 -162°; C6-C7-S8-C9 61°; S2 on C4 axial; S8 on C7 equatorial,0.16
3,C1-S2-C4-C5 -173°; C6-C7-S8-C9 57°,1.91
4,C1-S2-C4-C5 -75°; C6-C7-S8-C9 66°; S2 on C4 axial; S8 on C7 equatorial,2.57
5,C1-S2-C4-C5 -60°; C6-C7-S8-C9 173°,2.73

## C[S@](=O)[C@@H]1CC[C@@H](S)CC1

conformer,shape,ΔE (kcal/mol)
1,C1-S2-C4-C5 -72°; C6-C7-S8-H20 64°; S2 on C4 equatorial; S8 on C7 equatorial,0.00
2,C1-S2-C4-C5 -73°; C6-C7-S8-H20 179°; S2 on C4 equatorial; S8 on C7 equatorial,0.21
3,C1-S2-C4-C5 -174°; C6-C7-S8-H20 180°; S2 on C4 equatorial; S8 on C7 equatorial,0.25
4,C1-S2-C4-C5 60°; C6-C7-S8-H20 62°; S2 on C4 equatorial; S8 on C7 equatorial,0.75
5,C1-S2-C4-C5 60°; C6-C7-S8-H20 180°; S2 on C4 equatorial; S8 on C7 equatorial,1.02

## C[S@](=O)[C@@H]1CC[C@@H](c2ccc([N+](=O)[O-])cc2)CC1

conformer,shape,ΔE (kcal/mol)
1,C1-S2-C4-C5 -177°; C6-C7-C8-C9 61°; C10-C11-N12-O13 -1°; S2 on C4 equatorial; C8 on C7 equatorial,0.00
2,C1-S2-C4-C5 -70°; C6-C7-C8-C9 66°; C10-C11-N12-O13 -179°; S2 on C4 equatorial; C8 on C7 equatorial,0.01
3,C1-S2-C4-C5 61°; C6-C7-C8-C9 -120°; C10-C11-N12-O13 180°; S2 on C4 equatorial; C8 on C7 equatorial,0.77